Bond strengths (computed, isolated molecules, 298.15 K, from a machine-learned potential, ±2 kJ/mol):

**C=CC(OC(C)=O)c1ccc(N)cc1**

| bond | radicals formed | bond dissociation enthalpy (kJ/mol) |
| --- | --- | --- |
| C-H | C=CC(OC(C)=O)c1[c]cc(N)cc1 + [H] | 475.2 |
| C-H | C=CC(OC(C)=O)c1c[c]c(N)cc1 + [H] | 473.5 |
| C-H | [CH]=CC(OC(C)=O)c1ccc(N)cc1 + [H] | 468.1 |
| C-H | C=[C]C(OC(C)=O)c1ccc(N)cc1 + [H] | 459.3 |
| C-N | C=CC(OC(C)=O)c1cc[c]cc1 + [NH2] | 437.3 |
| C-O | C=CC([O])c1ccc(N)cc1 + C[C]=O | 418.4 |
| C-H | [CH2]C(=O)OC(C=C)c1ccc(N)cc1 + [H] | 412.6 |
| C-C | C=CC(O[C]=O)c1ccc(N)cc1 + [CH3] | 391.4 |
| N-H | C=CC(OC(C)=O)c1ccc([NH])cc1 + [H] | 381.5 |
| C-C | C=C[CH]OC(C)=O + Nc1cc[c]cc1 | 368.1 |
| C-C | [CH]=C + CC(=O)O[CH]c1ccc(N)cc1 | 365.2 |
| C-H | C=C[C](OC(C)=O)c1ccc(N)cc1 + [H] | 331.9 |
| C-O | C=C[CH]c1ccc(N)cc1 + CC([O])=O | 279.8 |

**OC=COCc1cccs1**

| bond | radicals formed | bond dissociation enthalpy (kJ/mol) |
| --- | --- | --- |
| C-H | OC=COCc1cc[c]s1 + [H] | 492.4 |
| C-H | OC=COCc1c[c]cs1 + [H] | 483.5 |
| C-H | OC=COCc1[c]ccs1 + [H] | 483.3 |
| C-H | O[C]=COCc1cccs1 + [H] | 469.6 |
| C-H | OC=[C]OCc1cccs1 + [H] | 460.7 |
| C-O | [OH] + [CH]=COCc1cccs1 | 454.7 |
| C-C | [CH2]OC=CO + [c]1cccs1 | 439.3 |
| C-O | [CH]=CO + [O]Cc1cccs1 | 421.8 |
| C-H | OC=CO[CH]c1cccs1 + [H] | 351.5 |
| O-H | [O]C=COCc1cccs1 + [H] | 326.4 |
| C-O | [O]C=CO + [CH2]c1cccs1 | 154.0 |

**CN(C)CC(O)=CC#N**

| bond | radicals formed | bond dissociation enthalpy (kJ/mol) |
| --- | --- | --- |
| C-C | [CH]=C(O)CN(C)C + [C]#N | 583.4 |
| C-O | CN(C)C[C]=CC#N + [OH] | 490.7 |
| C-H | CN(C)CC(O)=[C]C#N + [H] | 462.9 |
| C-C | [CH2]N(C)C + N#CC=[C]O | 422.1 |
| C-H | [CH2]N(C)CC(O)=CC#N + [H] | 399.6 |
| O-H | CN(C)CC([O])=CC#N + [H] | 372.4 |
| C-H | CN(C)[CH]C(O)=CC#N + [H] | 356.2 |
| C-N | [CH3] + C[N]CC(O)=CC#N | 331.8 |
| C-N | C[N]C + [CH2]C(O)=CC#N | 289.0 |

**CC(=O)CC1C=CCCC1**

| bond | radicals formed | bond dissociation enthalpy (kJ/mol) |
| --- | --- | --- |
| C-H | CC(=O)CC1[C]=CCCC1 + [H] | 456.9 |
| C-H | CC(=O)CC1C=[C]CCC1 + [H] | 456.6 |
| C-H | CC(=O)CC1[CH]CCC=C1 + [H] | 414.8 |
| C-H | CC(=O)CC1C=CC[CH]C1 + [H] | 413.3 |
| C-H | [CH2]C(=O)CC1C=CCCC1 + [H] | 405.1 |
| C-H | CC(=O)[CH]C1C=CCCC1 + [H] | 385.4 |
| C-C | C[C]=O + [CH2]C1C=CCCC1 | 353.3 |
| C-C | [CH3] + O=[C]CC1C=CCCC1 | 353.0 |
| C-H | CC(=O)CC1C=C[CH]CC1 + [H] | 350.7 |
| C-H | CC(=O)C[C]1C=CCCC1 + [H] | 349.0 |
| C-C | [CH2]C(C)=O + [CH]1C=CCCC1 | 285.3 |

**CP(C)N1CC1CF**

| bond | radicals formed | bond dissociation enthalpy (kJ/mol) |
| --- | --- | --- |
| C-F | [CH2]C1CN1P(C)C + [F] | 461.9 |
| C-H | CP(C)N1[CH]C1CF + [H] | 438.4 |
| C-H | CP(C)N1C[C]1CF + [H] | 432.6 |
| C-H | [CH2]P(C)N1CC1CF + [H] | 414.5 |
| C-H | CP(C)N1CC1[CH]F + [H] | 414.5 |
| C-C | CP(C)N1[CH]C1 + [CH2]F | 404.9 |
| N-P | C[P]C + FCC1C[N]1 | 308.8 |
| C-P | [CH3] + C[P]N1CC1CF | 303.9 |

**COC(=O)CC(=O)C(O)c1ccc(C)cc1**

| bond | radicals formed | bond dissociation enthalpy (kJ/mol) |
| --- | --- | --- |
| C-H | COC(=O)CC(=O)C(O)c1[c]cc(C)cc1 + [H] | 473.5 |
| C-H | COC(=O)CC(=O)C(O)c1c[c]c(C)cc1 + [H] | 470.7 |
| O-H | COC(=O)CC(=O)C([O])c1ccc(C)cc1 + [H] | 450.5 |
| C-C | COC(=O)CC(=O)C(O)c1cc[c]cc1 + [CH3] | 433.2 |
| C-O | C[O] + Cc1ccc(C(O)C(=O)C[C]=O)cc1 | 421.4 |
| C-H | [CH2]OC(=O)CC(=O)C(O)c1ccc(C)cc1 + [H] | 417.7 |
| C-H | COC(=O)[CH]C(=O)C(O)c1ccc(C)cc1 + [H] | 391.8 |
| C-H | [CH2]c1ccc(C(O)C(=O)CC(=O)OC)cc1 + [H] | 374.2 |
| C-O | [CH3] + Cc1ccc(C(O)C(=O)CC([O])=O)cc1 | 373.2 |
| C-C | CO[C]=O + [CH2]C(=O)C(O)c1ccc(C)cc1 | 361.6 |
| C-C | COC(=O)CC(=O)[CH]O + Cc1cc[c]cc1 | 356.8 |
| C-C | [CH2]C(=O)OC + Cc1ccc(C(O)[C]=O)cc1 | 345.5 |
| C-O | COC(=O)CC(=O)[CH]c1ccc(C)cc1 + [OH] | 335.2 |
| C-H | COC(=O)CC(=O)[C](O)c1ccc(C)cc1 + [H] | 315.4 |
| C-C | COC(=O)C[C]=O + Cc1ccc([CH]O)cc1 | 300.7 |

**COC(=O)CCCCCNC(C)=O**

| bond | radicals formed | bond dissociation enthalpy (kJ/mol) |
| --- | --- | --- |
| N-H | COC(=O)CCCCC[N]C(C)=O + [H] | 455.5 |
| C-O | C[O] + CC(=O)NCCCCC[C]=O | 426.9 |
| C-H | [CH2]OC(=O)CCCCCNC(C)=O + [H] | 417.5 |
| C-H | COC(=O)CCC[CH]CNC(C)=O + [H] | 416.5 |
| C-N | COC(=O)CCCCC[NH] + C[C]=O | 413.8 |
| C-N | [CH2]CCCCC(=O)OC + CC([NH])=O | 413.3 |
| C-H | COC(=O)C[CH]CCCNC(C)=O + [H] | 412.1 |
| C-H | [CH2]C(=O)NCCCCCC(=O)OC + [H] | 411.4 |
| C-H | COC(=O)CC[CH]CCNC(C)=O + [H] | 410.5 |
| C-C | CO[C]=O + [CH2]CCCCNC(C)=O | 405.5 |
| C-H | COC(=O)CCCC[CH]NC(C)=O + [H] | 402.3 |
| C-H | COC(=O)[CH]CCCCNC(C)=O + [H] | 393.9 |
| C-C | [CH2]CCC(=O)OC + [CH2]CNC(C)=O | 389.8 |
| C-C | [CH2]CC(=O)OC + [CH2]CCNC(C)=O | 385.9 |
| C-O | [CH3] + CC(=O)NCCCCCC([O])=O | 373.0 |
| C-C | [CH2]C(=O)OC + [CH2]CCCNC(C)=O | 372.2 |
| C-C | COC(=O)CCCCCN[C]=O + [CH3] | 369.8 |
| C-C | [CH2]CCCC(=O)OC + [CH2]NC(C)=O | 360.5 |

**O=S(=O)(NC1CCN1)c1ncncn1**

| bond | radicals formed | bond dissociation enthalpy (kJ/mol) |
| --- | --- | --- |
| C-H | O=S(=O)(NC1CCN1)c1n[c]ncn1 + [H] | 456.6 |
| N-H | O=S(=O)([N]C1CCN1)c1ncncn1 + [H] | 441.9 |
| C-H | O=S(=O)(NC1[CH]CN1)c1ncncn1 + [H] | 430.2 |
| N-H | O=S(=O)(NC1CC[N]1)c1ncncn1 + [H] | 405.2 |
| C-H | O=S(=O)(NC1C[CH]N1)c1ncncn1 + [H] | 399.2 |
| C-N | [NH]S(=O)(=O)c1ncncn1 + [CH]1CCN1 | 395.9 |
| C-H | O=S(=O)(N[C]1CCN1)c1ncncn1 + [H] | 395.3 |
| N-S | O=[S](=O)c1ncncn1 + [NH]C1CCN1 | 329.6 |
| C-S | O=[S](=O)NC1CCN1 + [c]1ncncn1 | 310.2 |